Computed conformers (isolated molecules, atoms numbered as in the SMILES, hydrogens last, machine-learned potential, ±0.1 kcal/mol)

C[C@H](COC(F)(F)F)c1ccncc1

conformer: shape, energy above the lowest (kcal/mol)
1: C1-C2-C3-O4 61°; C2-C3-O4-C5 -178°; C3-O4-C5-F6 61°; C1-C2-C9-C10 -124°, 0.00
2: C1-C2-C3-O4 173°; C2-C3-O4-C5 173°; C3-O4-C5-F6 178°; C1-C2-C9-C10 53°, 0.25
3: C1-C2-C3-O4 -59°; C2-C3-O4-C5 -176°; C3-O4-C5-F6 61°; C1-C2-C9-C10 -130°, 0.41
4: C1-C2-C3-O4 59°; C2-C3-O4-C5 104°; C3-O4-C5-F6 64°; C1-C2-C9-C10 52°, 0.60
5: C1-C2-C3-O4 179°; C2-C3-O4-C5 -100°; C3-O4-C5-F6 57°; C1-C2-C9-C10 -130°, 0.95

OB(O)CSc1cncc2nncnc12

1: H16-O1-B2-O3 -179°; O1-B2-O3-H17 -179°; O1-B2-C4-S5 56°; B2-C4-S5-C6 -120°; C4-S5-C6-C7 -121°; hydrogen bond O1-H···N14 1.97 Å, 0.00
2: H16-O1-B2-O3 -177°; O1-B2-O3-H17 -180°; O1-B2-C4-S5 -3°; B2-C4-S5-C6 -77°; C4-S5-C6-C7 -85°; hydrogen bond O1-H···N14 2.07 Å, 0.53
3: H16-O1-B2-O3 -180°; O1-B2-O3-H17 -179°; O1-B2-C4-S5 34°; B2-C4-S5-C6 -151°; C4-S5-C6-C7 -122°, 1.52
4: H16-O1-B2-O3 -179°; O1-B2-O3-H17 -179°; O1-B2-C4-S5 32°; B2-C4-S5-C6 -156°; C4-S5-C6-C7 -123°, 1.53
5: H16-O1-B2-O3 -2°; O1-B2-O3-H17 1°; O1-B2-C4-S5 -94°; B2-C4-S5-C6 -57°; C4-S5-C6-C7 128°, 2.50